# Geometry and vibrations (computed, isolated molecules, Å, at the energy minimum)

## N#CCCOCOCc1ccc(Cl)cc1, C11H12ClNO2

Frequencies (harmonic, cm-1): 22, 33, 41, 51, 80, 117, 150, 192, 224, 260, 276, 326, 353, 369, 370, 399, 415, 468, 542, 568, 640, 652, 681, 737, 820, 838, 847, 854, 860, 937, 970, 990, 1008, 1027, 1037, 1037, 1093, 1117, 1121, 1124, 1164, 1190, 1197, 1242, 1251, 1272, 1287, 1316, 1332, 1345, 1366, 1405, 1418, 1440, 1450, 1471, 1508, 1519, 1532, 1533, 1624, 1648, 2300, 3018, 3040, 3056, 3072, 3081, 3104, 3114, 3127, 3180, 3181, 3211, 3214
Zero-point energy: 134.2 kcal/mol
Entropy at 298.15 K (vibrations below 60 cm^-1 counted as 60): 510.1 J/(mol K)
Rotational constants (GHz): 1.036, 0.251, 0.224

27
C11H12ClNO2
H -1.1534 -0.4137 -4.4814
C 0.5580 -0.1160 -3.3187
C 2.0944 -0.4552 3.1096
C -1.7614 -0.4894 -0.0432
H -0.6015 -1.8279 -3.5791
H 3.3626 -1.0266 1.4818
C 0.1450 0.8200 2.5586
H -0.5306 2.4844 0.4026
H -1.8336 0.6741 -2.3264
H 0.0824 1.3446 -0.8049
H -2.8244 -0.7372 -0.0697
O -1.1142 -0.9125 -1.2139
H -1.2564 -1.0233 0.7617
O -1.7125 0.8931 0.1418
C 1.6492 0.1063 0.8252
H 0.6764 0.2319 4.5623
Cl 3.0896 -1.2250 4.2998
C 0.9388 0.2034 3.5152
C 0.4917 0.7771 1.2079
H -0.7572 1.3352 2.8617
C 2.4618 -0.5079 1.7737
H 1.9162 0.0604 -0.2231
C -0.7439 -0.7495 -3.5297
C -1.6945 -0.4063 -2.3959
C -0.3856 1.4299 0.1772
H -2.6678 -0.8724 -2.5774
N 1.5708 0.4025 -3.1157

## N#CCOCOCB(O)O, C4H8BNO4

Frequencies (harmonic, cm-1): 27, 37, 50, 109, 129, 175, 236, 284, 344, 378, 415, 456, 491, 588, 598, 631, 654, 808, 906, 915, 952, 974, 1028, 1033, 1061, 1117, 1166, 1199, 1243, 1290, 1309, 1344, 1394, 1425, 1443, 1473, 1488, 1494, 1521, 2294, 3012, 3047, 3061, 3063, 3112, 3138, 3828, 3861
Zero-point energy: 86.6 kcal/mol
Entropy at 298.15 K (vibrations below 60 cm^-1 counted as 60): 435.4 J/(mol K)
Rotational constants (GHz): 3.089, 0.545, 0.514

18
C4H8BNO4
C -2.9889 0.3228 -1.3351
O 1.0195 0.3216 2.7053
C -0.1474 0.9311 -1.1919
H -2.1713 -1.5794 -1.6675
C 1.3643 -0.2047 0.2278
O -0.7071 -0.2054 -1.8090
O 2.7396 -1.1772 2.1117
H -0.8755 1.7423 -1.1465
N -3.8342 1.1028 -1.4488
H -1.7351 -0.8316 -0.1208
O 0.2494 0.6898 0.1195
H 2.2149 0.1969 -0.3339
H 0.3415 0.8656 2.2945
H 1.1211 -1.1719 -0.2194
H 0.7015 1.1980 -1.8214
B 1.7194 -0.3545 1.7597
H 2.8767 -1.1981 3.0610
C -1.8886 -0.6481 -1.1852

## N#CCOCOCCCl, C5H8ClNO2

Frequencies (harmonic, cm-1): 35, 44, 62, 126, 159, 242, 259, 299, 347, 380, 477, 599, 637, 699, 837, 906, 953, 984, 1027, 1037, 1084, 1122, 1171, 1195, 1240, 1275, 1310, 1335, 1342, 1398, 1426, 1446, 1480, 1493, 1513, 1525, 2294, 3006, 3048, 3068, 3081, 3100, 3112, 3141, 3164
Zero-point energy: 83.6 kcal/mol
Entropy at 298.15 K (vibrations below 60 cm^-1 counted as 60): 418.7 J/(mol K)
Rotational constants (GHz): 2.269, 0.724, 0.612

17
C5H8ClNO2
N -3.1334 2.2899 -1.0864
H -1.9203 0.3494 0.9368
O -1.3162 -0.5742 -0.8095
H 2.4620 0.4055 1.7201
C 1.0628 -0.9297 0.7919
C -1.2160 -0.4043 0.5839
H 0.9398 -1.4395 -0.1648
H -1.1131 0.3662 -2.5789
H 1.0189 -1.6703 1.5983
C 2.3935 -0.2309 0.8432
H 3.2052 -0.9521 0.8438
O 0.0459 0.0390 0.9769
C -2.2567 1.5660 -1.2940
Cl 2.6258 0.8175 -0.5825
C -1.1413 0.6294 -1.5255
H -0.2057 1.1215 -1.2553
H -1.4511 -1.3838 1.0021

## N#CCOCOCCc1ccccc1, C11H13NO2

Frequencies (harmonic, cm-1): 20, 35, 42, 69, 107, 132, 182, 226, 250, 288, 345, 356, 369, 411, 443, 506, 570, 597, 628, 641, 713, 768, 783, 848, 862, 904, 927, 947, 985, 990, 1007, 1017, 1022, 1030, 1050, 1071, 1103, 1122, 1168, 1174, 1191, 1200, 1231, 1241, 1274, 1307, 1333, 1339, 1361, 1374, 1398, 1418, 1444, 1483, 1485, 1490, 1521, 1523, 1534, 1632, 1653, 2292, 3016, 3044, 3050, 3070, 3072, 3104, 3107, 3139, 3166, 3181, 3189, 3198, 3208
Zero-point energy: 140.1 kcal/mol
Entropy at 298.15 K (vibrations below 60 cm^-1 counted as 60): 480.9 J/(mol K)
Rotational constants (GHz): 0.879, 0.577, 0.426

27
C11H13NO2
H -1.8564 1.1466 -1.8811
O 0.0216 1.9714 -0.2853
C -0.1828 -0.8936 -1.6661
H 1.3355 -2.3045 -2.2161
C 0.5299 -2.0808 -1.5312
C -1.2198 -0.5813 -0.7878
C -1.3290 1.7451 0.1014
H 1.0955 -0.1414 0.5397
H -1.3624 1.3458 1.1176
H 0.7660 -3.8957 -0.4066
H -2.9857 0.6251 -0.6334
H -1.8768 2.6915 0.0760
H 0.3533 3.3240 1.2389
C 1.6684 0.3533 1.3255
N 4.0845 0.8321 0.4018
C 0.2126 -2.9735 -0.5128
C -1.9272 0.7434 -0.8707
H 0.0779 -0.1924 -2.4473
C -0.8249 -2.6752 0.3648
O 1.0376 1.5351 1.7687
H 1.7332 -0.3071 2.1857
C 0.8179 2.4732 0.7385
C 3.0283 0.6104 0.8160
H -1.0839 -3.3675 1.1536
C -1.5342 -1.4870 0.2255
H -2.3395 -1.2591 0.9131
H 1.7604 2.7617 0.2718

## N#CCOCOCS, C4H7NO2S

Frequencies (harmonic, cm-1): 61, 65, 79, 160, 207, 261, 294, 340, 400, 480, 539, 644, 710, 812, 911, 940, 964, 1028, 1064, 1096, 1156, 1197, 1296, 1319, 1345, 1359, 1397, 1436, 1481, 1486, 1522, 2296, 2710, 3046, 3052, 3080, 3121, 3123, 3170
Zero-point energy: 71.0 kcal/mol
Entropy at 298.15 K (vibrations below 60 cm^-1 counted as 60): 399.0 J/(mol K)
Rotational constants (GHz): 3.080, 0.985, 0.820

15
C4H7NO2S
H -0.4111 1.6803 1.5366
H 1.3796 -0.0444 -1.5813
C -1.0007 -1.0789 -1.4131
N -2.9015 0.1478 -0.0717
O 0.5102 0.8792 -0.0543
C 1.0504 -0.2958 -0.5725
O 0.1219 -1.3546 -0.6105
C -2.0622 -0.3758 -0.6692
H 1.8772 -0.6611 0.0350
C 0.2101 0.8179 1.3261
H -1.3988 -2.0327 -1.7512
S 1.6659 0.8136 2.4004
H -0.3411 -0.0892 1.5714
H 2.0311 2.0731 2.1400
H -0.7311 -0.4794 -2.2857